**Proton affinities, computed (gas phase, 298.15 K, machine-learned potential, ±2 kJ/mol)**

N#Cc1cscc1C(F)(F)F

ion formed,atom,proton affinity (kJ/mol)
[NH+]#Cc1cscc1C(F)(F)F,N,794

N#Cc1cscc1CN

ion formed,atom,proton affinity (kJ/mol)
N#Cc1cscc1C[NH3+],N,911
[NH+]#Cc1cscc1CN,N,842

N#Cc1cscc1Cc1ccccc1

ion formed,atom,proton affinity (kJ/mol)
[NH+]#Cc1cscc1Cc1ccccc1,N,843

N#Cc1cscc1F

ion formed,atom,proton affinity (kJ/mol)
[NH+]#Cc1cscc1F,N,798